Computed positions (Å), molecules relaxed and distorted. Atoms in the order of the SMILES, hydrogens last

C=CCCC(=O)O[C@H](C)CCC

7.888 eV higher:
30
positions
C -0.985 -0.940 2.574
C -0.789 -0.001 3.508
C -0.659 1.394 3.211
C -0.775 1.892 1.617
C 0.489 1.324 0.842
O 1.535 1.451 1.265
O -0.019 0.926 -0.354
C 1.040 0.355 -1.308
C 1.662 1.684 -1.783
C 0.472 -0.604 -2.201
C -0.209 -1.782 -1.557
C -0.713 -2.897 -2.285
H -1.122 -0.727 1.486
H -1.211 -2.036 2.897
H -0.654 -0.128 4.401
H 0.474 1.838 3.425
H -1.311 2.018 3.786
H -0.699 2.880 1.585
H -1.592 1.431 1.312
H 1.735 -0.059 -0.707
H 0.973 2.214 -2.527
H 2.233 2.301 -1.167
H 2.526 1.313 -2.564
H 1.138 -0.850 -2.989
H -0.420 0.063 -2.806
H -1.064 -1.523 -0.714
H 0.657 -2.120 -0.921
H -1.588 -2.300 -3.091
H -1.032 -3.612 -2.065
H -0.013 -3.097 -3.150

Relaxed:
30
positions
C -1.043 -0.959 2.598
C -0.759 0.003 3.476
C -0.600 1.462 3.169
C -0.749 1.823 1.699
C 0.414 1.325 0.878
O 1.561 1.341 1.246
O 0.016 0.887 -0.328
C 1.064 0.433 -1.220
C 1.678 1.628 -1.917
C 0.415 -0.545 -2.177
C -0.149 -1.785 -1.499
C -0.725 -2.773 -2.503
H -1.184 -0.759 1.544
H -1.136 -1.987 2.916
H -0.624 -0.269 4.517
H 0.384 1.788 3.512
H -1.330 2.026 3.752
H -0.756 2.909 1.591
H -1.680 1.449 1.280
H 1.814 -0.071 -0.611
H 0.921 2.153 -2.499
H 2.112 2.313 -1.192
H 2.466 1.297 -2.593
H 1.172 -0.840 -2.910
H -0.375 -0.028 -2.729
H -0.923 -1.484 -0.791
H 0.639 -2.265 -0.915
H -1.531 -2.316 -3.079
H -1.128 -3.654 -2.007
H 0.038 -3.104 -3.208

C=C(C)[C@H](C#N)Cc1ccco1

4.240 eV higher:
23
positions
C 0.117 -2.225 -0.152
C 0.936 -1.280 -0.059
C 2.075 -0.947 0.898
C 0.574 -0.169 -1.209
C 2.139 -0.169 -1.967
N 3.047 0.061 -2.615
C 0.410 1.268 -0.891
C -0.818 1.203 -0.039
C -1.229 1.535 1.278
C -2.553 1.193 1.409
C -3.043 0.663 0.230
O -2.047 0.706 -0.584
H 0.127 -2.942 0.672
H -0.717 -2.412 -0.775
H 1.877 0.004 1.439
H 3.050 -0.950 0.482
H 1.966 -1.776 1.670
H 0.148 -0.536 -1.937
H 1.158 1.551 -0.070
H 0.371 1.921 -1.742
H -0.488 1.780 2.099
H -3.284 1.176 2.460
H -3.981 0.477 -0.160

Relaxed:
23
positions
C 0.074 -2.226 -0.088
C 0.929 -1.206 -0.148
C 2.003 -0.980 0.872
C 0.815 -0.193 -1.267
C 2.076 -0.091 -2.011
N 3.082 0.010 -2.572
C 0.414 1.211 -0.758
C -0.858 1.162 0.002
C -1.193 1.446 1.285
C -2.588 1.143 1.415
C -2.987 0.696 0.203
O -1.946 0.700 -0.676
H 0.123 -2.946 0.716
H -0.696 -2.360 -0.834
H 1.842 -0.045 1.411
H 2.984 -0.916 0.397
H 2.020 -1.789 1.598
H 0.048 -0.530 -1.964
H 1.194 1.612 -0.112
H 0.325 1.879 -1.616
H -0.530 1.822 2.044
H -3.204 1.244 2.290
H -3.928 0.356 -0.188

CO/C=C/C=N\C(=O)OC

Relaxed:
19
positions
C -2.483 1.999 -0.352
O -3.165 0.763 -0.524
C -2.401 -0.331 -0.542
C -1.064 -0.405 -0.409
C -0.442 -1.710 -0.466
N 0.797 -1.996 -0.312
C 1.710 -0.953 -0.138
O 1.942 -0.074 -0.932
O 2.361 -1.109 1.020
C 3.378 -0.131 1.250
H -3.247 2.767 -0.363
H -1.776 2.161 -1.166
H -1.954 2.012 0.601
H -3.000 -1.222 -0.684
H -0.443 0.469 -0.287
H -1.105 -2.551 -0.649
H 3.818 -0.389 2.207
H 2.947 0.867 1.283
H 4.124 -0.169 0.461

1.241 eV higher:
19
positions
C -2.483 1.999 -0.352
O -3.318 0.981 -0.521
C -2.401 -0.331 -0.542
C -1.064 -0.405 -0.409
C -0.442 -1.710 -0.466
N 0.797 -1.996 -0.312
C 1.710 -0.953 -0.138
O 1.942 -0.074 -0.932
O 2.361 -1.109 1.020
C 3.378 -0.131 1.250
H -3.247 2.767 -0.363
H -1.776 2.161 -1.166
H -1.954 2.012 0.601
H -3.000 -1.222 -0.684
H -0.443 0.469 -0.287
H -1.105 -2.551 -0.649
H 3.818 -0.389 2.207
H 2.947 0.867 1.283
H 4.124 -0.169 0.461

COS(=O)(=O)c1cccc(CC#N)c1

7.428 eV higher:
23
positions
C 0.810 -1.360 -3.857
O 0.628 -1.273 -2.412
S -0.776 -0.451 -1.921
O -1.956 -1.552 -2.309
O -0.981 1.057 -2.593
C -0.583 -0.326 -0.290
C -0.786 -1.432 0.408
C -0.542 -1.306 1.880
C -0.032 -0.203 2.516
C 0.059 0.889 1.624
C 0.627 2.365 2.097
C 0.939 2.249 3.572
N 1.119 2.207 4.656
C 0.004 0.831 0.306
H 1.591 -1.698 -3.970
H 0.545 -0.447 -4.408
H -0.028 -2.150 -4.111
H -1.282 -2.505 0.018
H -0.678 -2.181 2.536
H 0.057 -0.028 3.413
H -0.070 3.030 2.006
H 1.525 2.642 1.457
H 0.008 1.820 -0.457

Relaxed:
23
positions
C 0.680 -1.347 -3.857
O 0.549 -1.071 -2.445
S -0.861 -0.491 -2.023
O -1.857 -1.479 -2.273
O -1.008 0.814 -2.580
C -0.564 -0.368 -0.302
C -0.808 -1.470 0.512
C -0.566 -1.352 1.872
C -0.097 -0.153 2.404
C 0.134 0.945 1.581
C 0.622 2.276 2.113
C 0.936 2.254 3.539
N 1.174 2.213 4.669
C -0.103 0.833 0.213
H 1.678 -1.753 -3.974
H 0.573 -0.426 -4.424
H -0.066 -2.076 -4.161
H -1.186 -2.384 0.079
H -0.749 -2.192 2.526
H 0.086 -0.074 3.467
H -0.136 3.043 1.946
H 1.515 2.589 1.572
H 0.055 1.671 -0.454

O=C(O)[SiH2]OCS

0.807 eV higher:
13
positions
O -1.167 -0.906 -0.846
C -0.049 -0.936 -1.136
O 0.418 -1.861 -2.166
Si 1.324 -0.109 -0.239
O 0.625 1.171 0.591
C -0.289 1.097 1.511
S -1.934 1.846 1.063
H -0.430 -2.269 -2.505
H 1.905 -1.088 0.734
H 2.311 0.398 -1.191
H -0.477 0.018 1.798
H 0.018 1.659 2.502
H -2.171 0.872 0.193

Relaxed:
13
positions
O -1.238 -0.910 -0.932
C -0.057 -1.007 -1.178
O 0.408 -1.844 -2.130
Si 1.325 -0.070 -0.241
O 0.679 1.195 0.546
C -0.335 1.096 1.531
S -1.881 1.867 1.033
H -0.360 -2.296 -2.510
H 1.909 -1.068 0.674
H 2.314 0.450 -1.189
H -0.526 0.056 1.799
H -0.003 1.637 2.414
H -2.234 0.894 0.185

OCBCc1ccccc1

8.357 eV higher:
21
positions
O -2.523 1.509 0.706
C -2.517 -0.058 0.499
B -1.228 -0.990 1.102
C -0.248 -0.070 1.780
C 0.839 0.021 0.598
C 1.512 -0.776 0.241
C 2.277 -0.920 -0.851
C 2.317 0.014 -2.042
C 1.176 0.913 -1.679
C 0.539 0.879 -0.472
H -3.470 1.770 0.345
H -3.423 -0.452 1.095
H -2.534 -0.419 -0.641
H -1.274 -1.989 0.850
H -0.426 1.040 2.061
H 0.215 -0.679 2.453
H 1.813 -1.715 0.925
H 3.135 -1.818 -1.138
H 2.980 -0.078 -2.822
H 1.187 1.840 -2.439
H -0.217 1.680 -0.309

Relaxed:
21
positions
O -2.542 1.368 0.649
C -2.617 -0.048 0.493
B -1.379 -0.796 1.086
C -0.149 -0.053 1.690
C 0.715 -0.005 0.442
C 1.654 -1.007 0.186
C 2.424 -0.980 -0.969
C 2.255 0.042 -1.898
C 1.309 1.033 -1.663
C 0.538 1.007 -0.505
H -3.349 1.754 0.305
H -3.502 -0.455 1.003
H -2.735 -0.327 -0.562
H -1.373 -1.987 0.984
H -0.376 0.955 2.028
H 0.367 -0.608 2.470
H 1.789 -1.803 0.907
H 3.157 -1.756 -1.145
H 2.856 0.066 -2.796
H 1.168 1.828 -2.381
H -0.208 1.770 -0.324

CC(C)(C)N[C@H](CN)C(=O)O

1.875 eV higher:
27
positions
C -1.355 2.150 -0.220
C -0.720 0.787 -0.780
C -0.120 0.981 -2.018
C -1.900 -0.184 -0.809
N 0.318 0.454 0.309
C 0.886 -0.834 0.172
C 0.408 -1.887 1.242
N 0.437 -1.258 2.615
C 2.467 -0.715 0.361
O 3.113 -1.706 0.393
O 2.905 0.588 0.339
H -1.799 2.044 0.665
H -0.535 2.904 -0.195
H -2.031 2.542 -0.851
H 0.295 -0.021 -2.332
H -0.868 1.347 -2.856
H 0.761 1.744 -1.986
H -2.367 -0.297 0.177
H -1.554 -1.264 -1.116
H -2.606 0.112 -1.510
H -0.113 0.584 1.261
H 0.759 -1.301 -0.825
H 0.915 -2.812 1.078
H -0.648 -2.126 1.006
H 1.469 -1.341 2.845
H -0.028 -1.785 3.224
H 2.049 1.104 0.222

Relaxed:
27
positions
C -1.329 2.161 -0.263
C -0.759 0.823 -0.715
C -0.099 0.988 -2.078
C -1.886 -0.207 -0.799
N 0.270 0.462 0.278
C 0.894 -0.854 0.173
C 0.382 -1.855 1.204
N 0.513 -1.272 2.539
C 2.418 -0.715 0.320
O 3.150 -1.662 0.435
O 2.845 0.545 0.303
H -1.785 2.072 0.725
H -0.542 2.913 -0.211
H -2.095 2.503 -0.958
H 0.319 0.050 -2.444
H -0.833 1.327 -2.809
H 0.704 1.723 -2.026
H -2.376 -0.320 0.169
H -1.516 -1.182 -1.115
H -2.636 0.113 -1.523
H -0.104 0.542 1.220
H 0.737 -1.268 -0.824
H 0.926 -2.793 1.076
H -0.676 -2.040 1.018
H 1.481 -1.305 2.834
H -0.012 -1.810 3.212
H 2.008 1.064 0.260